## Bonds broken and formed (calculated, gas phase, 298.15 K, bond dissociation enthalpies in kJ/mol, machine-learned potential, ±2 kJ/mol)

CC(=O)NC1CCCCC1c1ccccc1 + N -> CN + O=CNC1CCCCC1c1ccccc1: ΔH 71.9 kJ/mol
  broken: C-C in CC(=O)NC1CCCCC1c1ccccc1 369.1, N-H in N 448.6
  formed: C-N in CN 352.4, C-H in O=CNC1CCCCC1c1ccccc1 393.4

C#CCNC(=O)C(S)CC + N -> C#CCNC(N)=O + CCCS: ΔH -6.4 kJ/mol
  broken: C-C in C#CCNC(=O)C(S)CC 344.1, N-H in N 448.6
  formed: C-N in C#CCNC(N)=O 405.7, C-H in CCCS 393.4

CC(=O)C(=O)CC(C)(C)C + BrBr -> CC(C)(C)Br + CC(=O)C(=O)CBr: ΔH -26.0 kJ/mol
  broken: C-C in CC(=O)C(=O)CC(C)(C)C 331.4, Br-Br in BrBr 192.5
  formed: C-Br in CC(C)(C)Br 297.3, C-Br in CC(=O)C(=O)CBr 252.6